Computed vibrations of NC(=O)c1cc(Cl)ccc1Sc1nnn[nH]1, C8H6ClN5OS (gas phase, harmonic)

Harmonic vibrations (cm^-1): 35, 47, 79, 82, 122, 130, 169, 193, 246, 286, 295, 332, 335, 368, 389, 397, 478, 526, 540, 603, 612, 640, 702, 708, 732, 754, 783, 848, 851, 861, 910, 988, 997, 1050, 1069, 1086, 1106, 1114, 1127, 1150, 1178, 1247, 1279, 1287, 1316, 1388, 1413, 1425, 1503, 1513, 1600, 1622, 1634, 1741, 3202, 3203, 3218, 3448, 3596, 3738
Zero-point energy: 91.9 kcal/mol
Entropy at 298.15 K (vibrations below 60 cm^-1 counted as 60): 499.5 J/(mol K)
Rotational constants (GHz): 0.712, 0.271, 0.235